Vibrations, computed (gas phase, harmonic)

COC(=O)/C=C/[C@@]12CCOC[C@H]1N(C(C)C)CSC2, C14H23NO3S

Frequencies (harmonic, cm-1): 30, 46, 52, 76, 94, 109, 131, 143, 153, 176, 208, 219, 239, 255, 265, 286, 294, 316, 338, 342, 360, 384, 388, 432, 451, 471, 489, 528, 529, 586, 597, 627, 679, 725, 738, 760, 795, 799, 854, 871, 892, 906, 928, 937, 955, 971, 978, 991, 1009, 1015, 1034, 1058, 1078, 1087, 1099, 1129, 1143, 1158, 1162, 1186, 1187, 1201, 1214, 1224, 1227, 1241, 1244, 1280, 1296, 1303, 1315, 1321, 1343, 1348, 1358, 1360, 1369, 1377, 1390, 1406, 1419, 1424, 1430, 1478, 1478, 1491, 1493, 1496, 1498, 1505, 1508, 1510, 1514, 1522, 1536, 1697, 1777, 2944, 2995, 3005, 3017, 3031, 3038, 3041, 3045, 3065, 3085, 3095, 3099, 3110, 3114, 3120, 3125, 3128, 3136, 3147, 3159, 3172, 3180, 3214
Zero-point energy: 953 kJ/mol
Entropy at 298.15 K (vibrations below 60 cm^-1 counted as 60): 588.7 J/(mol K)
Rotational constants (GHz): 0.505, 0.226, 0.187

COC(=O)/C=C\[C@@]12CCOC[C@@H]1N(C(C)C)CSC2, C14H23NO3S

Frequencies (harmonic, cm-1): 17, 45, 56, 78, 98, 119, 126, 158, 162, 173, 191, 203, 208, 247, 266, 296, 306, 324, 347, 349, 361, 378, 390, 419, 449, 458, 464, 492, 523, 564, 605, 624, 699, 735, 766, 785, 794, 819, 834, 844, 874, 906, 920, 934, 939, 967, 990, 993, 1006, 1013, 1034, 1044, 1064, 1084, 1111, 1126, 1135, 1163, 1168, 1186, 1200, 1201, 1211, 1215, 1230, 1240, 1257, 1270, 1285, 1296, 1321, 1332, 1347, 1360, 1372, 1376, 1382, 1397, 1407, 1417, 1423, 1430, 1453, 1474, 1479, 1482, 1489, 1490, 1496, 1506, 1506, 1508, 1511, 1520, 1527, 1684, 1768, 2924, 2971, 2987, 3004, 3037, 3039, 3044, 3056, 3063, 3093, 3104, 3114, 3116, 3121, 3124, 3128, 3128, 3142, 3144, 3145, 3163, 3178, 3192
Zero-point energy: 953 kJ/mol
Entropy at 298.15 K (vibrations below 60 cm^-1 counted as 60): 587.7 J/(mol K)
Rotational constants (GHz): 0.421, 0.285, 0.248

COC(=O)/C=C\[C@@]12CCOC[C@H]1N(C(C)C)CSC2, C14H23NO3S

Frequencies (harmonic, cm-1): 19, 45, 69, 86, 116, 127, 130, 137, 162, 165, 215, 223, 246, 260, 281, 285, 301, 322, 343, 353, 374, 383, 416, 428, 452, 468, 511, 536, 547, 586, 621, 634, 685, 719, 724, 768, 793, 796, 834, 844, 885, 900, 926, 937, 942, 971, 978, 995, 1008, 1025, 1034, 1047, 1077, 1084, 1106, 1130, 1144, 1158, 1161, 1185, 1186, 1200, 1216, 1224, 1227, 1239, 1243, 1285, 1293, 1304, 1308, 1322, 1330, 1344, 1359, 1369, 1376, 1388, 1405, 1417, 1422, 1428, 1451, 1480, 1487, 1493, 1494, 1496, 1502, 1504, 1508, 1510, 1511, 1521, 1538, 1687, 1770, 2948, 2991, 2996, 3010, 3037, 3039, 3040, 3046, 3065, 3106, 3110, 3112, 3113, 3120, 3125, 3128, 3133, 3147, 3152, 3158, 3159, 3181, 3191
Zero-point energy: 955 kJ/mol
Entropy at 298.15 K (vibrations below 60 cm^-1 counted as 60): 580.4 J/(mol K)
Rotational constants (GHz): 0.572, 0.239, 0.188

CS(=O)(=O)c1ccc(F)[nH]1, C5H6FNO2S

Frequencies (harmonic, cm-1): 54, 99, 137, 220, 252, 305, 325, 345, 385, 486, 504, 515, 563, 628, 663, 679, 780, 785, 873, 956, 979, 986, 1019, 1054, 1142, 1195, 1251, 1312, 1355, 1384, 1427, 1460, 1462, 1473, 1537, 1632, 3060, 3166, 3178, 3265, 3284, 3647
Zero-point energy: 298 kJ/mol
Entropy at 298.15 K (vibrations below 60 cm^-1 counted as 60): 399.0 J/(mol K)
Rotational constants (GHz): 2.681, 0.730, 0.658

CN(CP(C)C)C(=O)CCCO, C8H18NO2P

Frequencies (harmonic, cm-1): 18, 32, 42, 52, 70, 95, 138, 179, 198, 201, 206, 220, 235, 274, 290, 329, 392, 436, 479, 506, 572, 625, 676, 707, 728, 736, 752, 807, 833, 840, 900, 901, 946, 960, 967, 998, 1055, 1080, 1120, 1138, 1148, 1181, 1238, 1243, 1286, 1294, 1319, 1321, 1336, 1365, 1382, 1408, 1446, 1452, 1456, 1460, 1467, 1476, 1478, 1479, 1486, 1498, 1510, 1519, 1538, 1681, 3001, 3026, 3031, 3033, 3038, 3043, 3065, 3083, 3091, 3114, 3115, 3118, 3120, 3124, 3128, 3129, 3155, 3725
Zero-point energy: 684 kJ/mol
Entropy at 298.15 K (vibrations below 60 cm^-1 counted as 60): 527.3 J/(mol K)
Rotational constants (GHz): 1.633, 0.388, 0.366

CC(=O)OCSSCC#N, C5H7NO2S2

Frequencies (harmonic, cm-1): 28, 46, 60, 67, 82, 109, 160, 188, 253, 327, 352, 372, 468, 499, 524, 605, 660, 707, 715, 831, 874, 949, 968, 1011, 1071, 1073, 1202, 1253, 1258, 1298, 1355, 1411, 1451, 1454, 1480, 1487, 1809, 2293, 3067, 3073, 3092, 3135, 3143, 3184, 3187
Zero-point energy: 315 kJ/mol
Entropy at 298.15 K (vibrations below 60 cm^-1 counted as 60): 466.6 J/(mol K)
Rotational constants (GHz): 1.984, 0.506, 0.471